Calculated conformers (gas phase, atoms numbered as in the SMILES, hydrogens last, ±0.4 kJ/mol)

CC[C@H]1CC[C@H](NO)[C@H]2S[C@H](OC)[C@H](S)[C@@]23CC[C@H]13

conformer: shape | relative energy (kJ/mol)
1: C1-C2-C3-C4 73°; C5-C6-N7-O8 52°; C6-N7-O8-H32 124°; S10-C11-O12-C13 67°; C11-C14-S15-H39 32° | 0.0
2: C1-C2-C3-C4 172°; C5-C6-N7-O8 52°; C6-N7-O8-H32 125°; S10-C11-O12-C13 67°; C11-C14-S15-H39 32° | 0.1
3: C1-C2-C3-C4 -59°; C5-C6-N7-O8 160°; C6-N7-O8-H32 117°; S10-C11-O12-C13 67°; C11-C14-S15-H39 30° | 1.0
4: C1-C2-C3-C4 -59°; C5-C6-N7-O8 162°; C6-N7-O8-H32 119°; S10-C11-O12-C13 161°; C11-C14-S15-H39 -2° | 6.7
5: C1-C2-C3-C4 72°; C5-C6-N7-O8 161°; C6-N7-O8-H32 117°; S10-C11-O12-C13 -33°; C11-C14-S15-H39 43° | 8.6

CC[C@H]1CC[C@H](NO)[C@H]2S[C@H](OC)[C@H](S)[C@@]23CC[C@@H]13

1: C1-C2-C3-C4 73°; C5-C6-N7-O8 -58°; C6-N7-O8-H32 -117°; S10-C11-O12-C13 67°; C11-C14-S15-H39 34° | 0.0
2: C1-C2-C3-C4 73°; C5-C6-N7-O8 -74°; C6-N7-O8-H32 124°; S10-C11-O12-C13 67°; C11-C14-S15-H39 33° | 1.0
3: C1-C2-C3-C4 177°; C5-C6-N7-O8 59°; C6-N7-O8-H32 123°; S10-C11-O12-C13 66°; C11-C14-S15-H39 31° | 1.4
4: C1-C2-C3-C4 177°; C5-C6-N7-O8 59°; C6-N7-O8-H32 123°; S10-C11-O12-C13 65°; C11-C14-S15-H39 -170° | 6.0
5: C1-C2-C3-C4 -64°; C5-C6-N7-O8 59°; C6-N7-O8-H32 123°; S10-C11-O12-C13 66°; C11-C14-S15-H39 31° | 7.9

CC[C@H]1CC[C@H](NO)[C@@H]2S[C@H](OC)[C@H](S)[C@]23CC[C@@H]13

1: C1-C2-C3-C4 63°; C5-C6-N7-O8 74°; C6-N7-O8-H32 -129°; S10-C11-O12-C13 69°; C11-C14-S15-H39 -49° | 0.0
2: C1-C2-C3-C4 166°; C5-C6-N7-O8 74°; C6-N7-O8-H32 -128°; S10-C11-O12-C13 69°; C11-C14-S15-H39 -49° | 0.3
3: C1-C2-C3-C4 64°; C5-C6-N7-O8 159°; C6-N7-O8-H32 99°; S10-C11-O12-C13 70°; C11-C14-S15-H39 -49° | 1.4
4: C1-C2-C3-C4 166°; C5-C6-N7-O8 158°; C6-N7-O8-H32 100°; S10-C11-O12-C13 69°; C11-C14-S15-H39 -48° | 1.5

CC[C@H]1CC[C@@H](NO)[C@H]2S[C@H](OC)[C@@H](S)[C@]23CC[C@H]13

1: C1-C2-C3-C4 61°; C5-C6-N7-O8 -148°; C6-N7-O8-H32 -92°; S10-C11-O12-C13 69°; C11-C14-S15-H39 57° | 0.0
2: C1-C2-C3-C4 72°; C5-C6-N7-O8 -177°; C6-N7-O8-H32 125°; S10-C11-O12-C13 70°; C11-C14-S15-H39 -169° | 1.4
3: C1-C2-C3-C4 73°; C5-C6-N7-O8 58°; C6-N7-O8-H32 122°; S10-C11-O12-C13 -66°; C11-C14-S15-H39 -39° | 2.5
4: C1-C2-C3-C4 -59°; C5-C6-N7-O8 -177°; C6-N7-O8-H32 125°; S10-C11-O12-C13 -70°; C11-C14-S15-H39 -173° | 5.4

CC[C@@H]1CC[C@](OC(=O)[C@H]2C[C@H](C(=O)OC)CCO2)(N(C)C)CC1

1: C1-C2-C3-C4 -62°; C5-C6-O7-C8 59°; C6-O7-C8-O9 2°; O7-C8-C10-C11 -86°; C11-C12-C13-O14 -133°; C2 on C3 equatorial; O7 on C6 equatorial; N20 on C6 axial; C8 on C10 equatorial; C13 on C12 axial | 0.0
2: C1-C2-C3-C4 -173°; C5-C6-O7-C8 60°; C6-O7-C8-O9 -1°; O7-C8-C10-C11 -151°; C11-C12-C13-O14 145°; C2 on C3 equatorial; O7 on C6 equatorial; N20 on C6 axial; C8 on C10 axial; C13 on C12 equatorial | 0.4
3: C1-C2-C3-C4 -174°; C5-C6-O7-C8 -60°; C6-O7-C8-O9 -4°; O7-C8-C10-C11 54°; C11-C12-C13-O14 -28°; C2 on C3 equatorial; O7 on C6 equatorial; N20 on C6 axial; C8 on C10 axial; C13 on C12 equatorial | 0.9
4: C1-C2-C3-C4 -174°; C5-C6-O7-C8 173°; C6-O7-C8-O9 3°; O7-C8-C10-C11 -145°; C11-C12-C13-O14 -102°; C2 on C3 equatorial; O7 on C6 equatorial; N20 on C6 axial; C8 on C10 axial; C13 on C12 equatorial | 2.5
5: C1-C2-C3-C4 -62°; C5-C6-O7-C8 -50°; C6-O7-C8-O9 -2°; O7-C8-C10-C11 -146°; C11-C12-C13-O14 -132°; C2 on C3 equatorial; O7 on C6 equatorial; N20 on C6 axial; C8 on C10 equatorial; C13 on C12 axial | 7.7

CC[C@@H]1CC[C@@](OC(=O)[C@H]2C[C@H](C(=O)OC)CCO2)(N(C)C)CC1

1: C1-C2-C3-C4 -175°; C5-C6-O7-C8 55°; C6-O7-C8-O9 -3°; O7-C8-C10-C11 49°; C11-C12-C13-O14 -11°; C2 on C3 equatorial; O7 on C6 axial; N20 on C6 equatorial; C8 on C10 axial; C13 on C12 equatorial | 0.0
2: C1-C2-C3-C4 -57°; C5-C6-O7-C8 57°; C6-O7-C8-O9 10°; O7-C8-C10-C11 54°; C11-C12-C13-O14 -15° | 21.0
3: C1-C2-C3-C4 -63°; C5-C6-O7-C8 -61°; C6-O7-C8-O9 2°; O7-C8-C10-C11 62°; C11-C12-C13-O14 -22° | 29.0
4: C1-C2-C3-C4 -169°; C5-C6-O7-C8 -159°; C6-O7-C8-O9 3°; O7-C8-C10-C11 76°; C11-C12-C13-O14 6° | 33.1
5: C1-C2-C3-C4 -62°; C5-C6-O7-C8 -164°; C6-O7-C8-O9 -9°; O7-C8-C10-C11 173°; C11-C12-C13-O14 -108° | 36.2